Calculated tautomeric equilibria (gas phase, 298.15 K, from a machine-learned potential, ±0.3 kcal/mol):

tautomer A: tautomer B | ΔH (A to B) (kcal/mol) | ΔG (A to B) (kcal/mol) | B at equilibrium (%)
O=CCC=O: O=CC=CO | -5.4 | -3.6 | >99
[O-][N+](O)=C=CB(O)O: O=[N+]([O-])C=CB(O)O | -36.5 | -35.2 | >99
[O-][N+](O)=C=CC(F)F: O=[N+]([O-])C=CC(F)F | -37.4 | -36.5 | >99
[O-][N+](O)=C=CC1CC1: O=[N+]([O-])C=CC1CC1 | -37.9 | -37.2 | >99
[O-][N+](O)=C=CCO: O=[N+]([O-])C=CCO | -38.7 | -37.9 | >99
O=[N+]([O-])OC=C=[N+]([O-])O: O=[N+]([O-])C=CO[N+](=O)[O-] | -39.1 | -38.3 | >99
[O-][N+](O)=C=C[SiH3]: O=[N+]([O-])C=C[SiH3] | -37.2 | -35.5 | >99
O=CCN[N+](=O)[O-]: O=[N+]([O-])NC=CO | 6.4 | 7.0 | <1